# Calculated acidities of Sc1nnon1 (gas phase, 298.15 K, ±1.8 kJ/mol)

ion formed	atom	deprotonation enthalpy (kJ/mol)
[S-]c1nnon1	S	1341